# Geometry, calculated (isolated molecules, Å, at the energy minimum)

## COC(=O)[C@]1(/N=C/C2CCC2)COc2ccccc2C1, C16H19NO3

Rotational constants (GHz): 0.705, 0.189, 0.172

39
C16H19NO3
C -1.231 3.341 -0.343
O -0.917 1.971 -0.619
C -0.591 1.248 0.460
O -0.522 1.707 1.572
C -0.251 -0.195 0.086
N 1.067 -0.325 -0.531
C 1.936 0.588 -0.373
C 3.282 0.499 -0.999
C 3.623 -0.686 -1.920
C 4.358 0.304 -2.851
C 3.561 1.454 -2.196
C -1.259 -0.735 -0.924
O -2.585 -0.629 -0.433
C -2.783 -1.161 0.813
C -4.104 -1.420 1.173
C -4.387 -1.934 2.427
C -3.353 -2.192 3.326
C -2.045 -1.919 2.957
C -1.734 -1.398 1.700
C -0.310 -1.088 1.319
H -1.496 3.776 -1.299
H -0.370 3.847 0.086
H -2.063 3.399 0.352
H 1.739 1.499 0.206
H 4.047 0.644 -0.233
H 2.717 -1.078 -2.375
H 4.193 -1.506 -1.490
H 4.247 0.166 -3.923
H 5.417 0.371 -2.607
H 2.641 1.661 -2.741
H 4.079 2.388 -1.990
H -1.228 -0.168 -1.848
H -1.009 -1.780 -1.124
H -4.885 -1.213 0.455
H -5.412 -2.135 2.704
H -3.568 -2.595 4.305
H -1.238 -2.101 3.656
H 0.231 -2.005 1.078
H 0.203 -0.601 2.148

## COC(=O)[C@]1(/N=N/[C@@H]2CCCCC[C@H](O)C2)CCOC[C@H]1OC, C16H28N2O5

Rotational constants (GHz): 0.370, 0.149, 0.146

51
C16H28N2O5
C -4.558 0.785 0.183
O -3.559 -0.230 0.335
C -2.790 -0.405 -0.745
O -2.948 0.193 -1.778
C -1.712 -1.473 -0.566
N -0.377 -0.851 -0.446
N -0.422 0.354 -0.167
C 0.913 0.948 -0.004
C 1.061 1.291 1.476
C 2.259 2.176 1.820
C 3.615 1.762 1.236
C 3.996 2.344 -0.136
C 3.497 1.595 -1.375
C 2.146 2.027 -1.944
O 2.242 3.311 -2.558
C 1.027 2.163 -0.927
C -1.702 -2.350 -1.826
C -0.780 -3.545 -1.680
O -1.140 -4.326 -0.552
C -0.974 -3.571 0.629
C -1.906 -2.362 0.671
O -1.630 -1.626 1.844
C -2.553 -1.879 2.882
H -5.083 0.821 1.130
H -4.087 1.740 -0.034
H -5.236 0.529 -0.627
H 1.644 0.185 -0.276
H 0.144 1.786 1.803
H 1.123 0.352 2.031
H 2.338 2.184 2.909
H 2.058 3.210 1.534
H 4.381 2.094 1.939
H 3.693 0.670 1.206
H 3.686 3.390 -0.191
H 5.086 2.352 -0.183
H 3.483 0.521 -1.173
H 4.222 1.726 -2.184
H 1.849 1.285 -2.695
H 2.884 3.255 -3.269
H 0.088 2.310 -1.461
H 1.205 3.073 -0.356
H -2.718 -2.706 -2.010
H -1.412 -1.731 -2.675
H 0.260 -3.218 -1.585
H -0.866 -4.197 -2.546
H 0.058 -3.221 0.726
H -1.201 -4.230 1.465
H -2.944 -2.709 0.665
H -3.555 -1.554 2.593
H -2.223 -1.309 3.745
H -2.581 -2.939 3.147

## COC(=O)[C@]1(/N=N/[C@@H]2CCCCC[C@H](O)C2)CCOC[C@@H]1OC, C16H28N2O5

Rotational constants (GHz): 0.425, 0.135, 0.129

51
C16H28N2O5
C 3.707 -0.877 3.122
O 2.605 -0.430 2.324
C 2.522 0.894 2.202
O 3.325 1.658 2.681
C 1.285 1.348 1.438
N 0.931 0.274 0.461
N -0.112 0.524 -0.154
C -0.448 -0.513 -1.150
C -0.316 0.169 -2.520
C -0.066 -0.754 -3.718
C -1.299 -1.264 -4.465
C -2.396 -1.889 -3.602
C -1.867 -2.879 -2.555
C -2.152 -2.472 -1.113
O -3.506 -2.746 -0.760
C -1.841 -1.017 -0.768
C 1.559 2.641 0.651
C 1.620 3.886 1.519
O 0.444 4.003 2.301
C 0.343 2.919 3.195
C 0.149 1.598 2.464
O 0.087 0.621 3.475
C -0.502 -0.603 3.078
H 3.653 -1.959 3.109
H 4.645 -0.532 2.697
H 3.611 -0.496 4.136
H 0.294 -1.314 -1.063
H 0.541 0.842 -2.439
H -1.188 0.806 -2.693
H 0.542 -0.210 -4.442
H 0.554 -1.591 -3.392
H -0.963 -1.999 -5.200
H -1.733 -0.438 -5.033
H -2.950 -1.087 -3.108
H -3.114 -2.378 -4.259
H -0.790 -3.006 -2.670
H -2.306 -3.867 -2.693
H -1.567 -3.117 -0.456
H -4.071 -2.199 -1.310
H -1.960 -0.925 0.312
H -2.595 -0.361 -1.208
H 0.735 2.754 -0.053
H 2.484 2.530 0.083
H 2.499 3.870 2.165
H 1.657 4.770 0.887
H 1.232 2.853 3.832
H -0.526 3.096 3.824
H -0.783 1.633 1.889
H -1.490 -0.431 2.641
H 0.124 -1.136 2.360
H -0.608 -1.202 3.978

## COC(=O)[C@]1(/N=N/[C@H]2CCNN2)CCO1, C8H14N4O3

Rotational constants (GHz): 1.047, 0.393, 0.326

29
C8H14N4O3
C -3.784 1.260 -0.681
O -2.829 0.276 -1.103
C -1.641 0.376 -0.506
O -1.349 1.215 0.305
C -0.669 -0.670 -1.051
N 0.349 -0.877 -0.028
N 1.377 -0.227 -0.235
C 2.405 -0.366 0.829
C 2.564 1.007 1.478
C 1.548 0.892 2.609
N 1.702 -0.485 3.085
N 2.084 -1.270 1.923
C -0.255 -0.432 -2.513
C -1.070 -1.699 -2.788
O -1.282 -1.910 -1.369
H -3.967 1.167 0.385
H -4.684 1.051 -1.247
H -3.413 2.259 -0.896
H 3.299 -0.686 0.293
H 3.573 1.111 1.876
H 2.370 1.810 0.771
H 1.716 1.591 3.425
H 0.536 1.029 2.226
H 2.513 -0.516 3.692
H 1.260 -1.800 1.664
H 0.818 -0.527 -2.649
H -0.612 0.487 -2.965
H -2.017 -1.530 -3.298
H -0.540 -2.537 -3.235

## COC(=O)C1(NC(=O)[C@H]2C[C@H]([N+](=O)[O-])CC[C@H]2Cl)CCCCCC1, C16H25ClN2O5

Rotational constants (GHz): 0.320, 0.157, 0.120

49
C16H25ClN2O5
C -1.457 -2.574 3.041
O -0.759 -2.084 1.893
C 0.534 -1.815 2.107
O 1.117 -2.074 3.126
C 1.208 -1.238 0.857
N 0.290 -0.340 0.168
C -0.379 0.637 0.817
O -0.218 0.864 2.005
C -1.338 1.494 -0.001
C -1.529 1.102 -1.463
C -2.493 2.042 -2.171
N -1.853 3.413 -2.357
O -0.634 3.483 -2.341
O -2.601 4.357 -2.550
C -3.818 2.179 -1.440
C -3.617 2.553 0.024
C -2.671 1.601 0.734
Cl -3.433 -0.032 0.858
C 2.482 -0.496 1.295
C 3.182 0.262 0.168
C 4.219 -0.539 -0.620
C 3.815 -1.976 -0.957
C 2.337 -2.171 -1.300
C 1.467 -2.435 -0.070
H -2.494 -2.655 2.737
H -1.353 -1.870 3.863
H -1.063 -3.541 3.342
H 0.023 -0.571 -0.771
H -0.899 2.497 0.034
H -0.576 1.098 -1.988
H -1.969 0.104 -1.524
H -2.657 1.715 -3.198
H -4.444 2.912 -1.941
H -4.316 1.211 -1.503
H -4.575 2.575 0.540
H -3.188 3.557 0.094
H -2.488 1.900 1.761
H 3.152 -1.217 1.763
H 2.182 0.199 2.077
H 2.426 0.659 -0.513
H 3.678 1.136 0.591
H 5.155 -0.570 -0.060
H 4.435 -0.000 -1.545
H 4.431 -2.321 -1.789
H 4.053 -2.632 -0.116
H 1.964 -1.316 -1.873
H 2.234 -3.039 -1.954
H 0.492 -2.827 -0.371
H 1.948 -3.214 0.525